**Computed reaction enthalpies from bond strengths (gas phase, 298.15 K, bond dissociation enthalpies in kJ/mol, ±2 kJ/mol)**

OCC1OCOO1 + OO -> OC(O)C1OCOO1 + O; broken C-H in OCC1OCOO1 395, O-O in OO 210; formed C-O in OC(O)C1OCOO1 403, H-O in O 496; ΔH 605 - 899 = -294 kJ/mol

C=NC(=O)CN(C)C + [H][H] -> C=N + CN(C)CC=O; broken N-C in C=NC(=O)CN(C)C 299, H-H in [H][H] 435; formed N-H in C=N 367, C-H in CN(C)CC=O 367; ΔH 734 - 734 = 0 kJ/mol

CNc1ccccc1 + C -> CNc1ccccc1C + [H][H]; broken C-H in CNc1ccccc1 471, C-H in C 438; formed C-C in CNc1ccccc1C 434, H-H in [H][H] 435; ΔH 909 - 869 = 40 kJ/mol

FCCCCC1CC1 + OO -> OC(CCF)CC1CC1 + O; broken C-H in FCCCCC1CC1 415, O-O in OO 210; formed C-O in OC(CCF)CC1CC1 405, H-O in O 496; ΔH 625 - 901 = -276 kJ/mol